**Reaction enthalpies from bond strengths, calculated (isolated molecules, 298.15 K, bond dissociation enthalpies in kJ/mol, ±2 kJ/mol)**

N#CCPCCl + Cl (hydrogen chloride) → ClCPCl + CC#N (acetonitrile); broken P-C in N#CCPCCl 279, Cl-H in Cl (hydrogen chloride) 431; formed P-Cl in ClCPCl 344, C-H in CC#N (acetonitrile) 403; ΔH 710 - 747 = -37 kJ/mol

CC(=NO)C(C)(C)C + F (hydrogen fluoride) → CF (fluoromethane) + CC(C)(C)C=NO; broken C-C in CC(=NO)C(C)(C)C 401, F-H in F (hydrogen fluoride) 570; formed C-F in CF (fluoromethane) 461, C-H in CC(C)(C)C=NO 435; ΔH 971 - 896 = 75 kJ/mol

CCC(=NCCl)OC + OO (hydrogen peroxide) → COO (methyl hydroperoxide) + CCC(O)=NCCl; broken O-C in CCC(=NCCl)OC 410, O-O in OO (hydrogen peroxide) 210; formed O-O in COO (methyl hydroperoxide) 184, C-O in CCC(O)=NCCl 450; ΔH 620 - 634 = -14 kJ/mol